Proton affinities of O=CCSc1cccnn1, computed (isolated molecules, 298.15 K, from a machine-learned potential, ±0.5 kcal/mol):

| ion formed | atom | proton affinity (kcal/mol) |
| --- | --- | --- |
| O=CCSc1cccn[nH+]1 | N | 224.1 |
| O=CCSc1ccc[nH+]n1 | N | 221.6 |
| O=CC[SH+]c1cccnn1 | S | 192.9 |